Relaxed molecules: calculated positions (Å); atoms in the order of the SMILES, hydrogens last

**CC(=O)NC(=O)CCl**

Bonds of each atom but hydrogen, with their lengths:
C1: C2 1.496, H9 1.084, H10 1.087, H11 1.088
C2: C1 1.496, O3 1.208, N4 1.407
O3: C2 1.208
N4: C2 1.407, C5 1.366, H12 1.010
C5: N4 1.366, O6 1.211, C7 1.523
O6: C5 1.211
C7: C5 1.523, Cl8 1.777, H13 1.085, H14 1.085
Cl8: C7 1.777

14
CC(=O)NC(=O)CCl
C -1.325 0.545 1.697
C -1.377 0.741 0.215
O -2.279 1.301 -0.361
N -0.316 0.244 -0.564
C 0.809 -0.420 -0.163
O 1.100 -0.692 0.981
C 1.777 -0.853 -1.256
Cl 1.337 -0.424 -2.923
H -2.227 0.974 2.117
H -1.245 -0.512 1.939
H -0.440 1.023 2.112
H -0.429 0.412 -1.554
H 2.741 -0.405 -1.038
H 1.870 -1.933 -1.202

**C=CN(C)CC1CCC1**

Bonds of each atom but hydrogen, with their lengths:
C1: C2 1.343, H10 1.078, H11 1.080
C2: C1 1.343, N3 1.380, H12 1.083
N3: C2 1.380, C4 1.443, C5 1.452
C4: N3 1.443, H13 1.090, H14 1.097, H15 1.087
C5: N3 1.452, C6 1.516, H16 1.092, H17 1.094
C6: C5 1.516, C7 1.545, C9 1.547, H18 1.092
C7: C6 1.545, C8 1.545, H19 1.091, H20 1.088
C8: C7 1.545, C9 1.545, H21 1.089, H22 1.087
C9: C6 1.547, C8 1.545, H23 1.091, H24 1.086

24
C=CN(C)CC1CCC1
C 0.939 2.091 2.133
C 0.789 1.786 0.834
N -0.398 1.575 0.163
C -1.601 1.541 0.959
C -0.362 0.683 -0.982
C -0.359 -0.793 -0.637
C -0.200 -1.805 -1.794
C 0.669 -2.670 -0.854
C 0.901 -1.412 0.012
H 1.925 2.305 2.512
H 0.109 2.148 2.821
H 1.661 1.724 0.194
H -1.714 2.486 1.490
H -1.595 0.734 1.702
H -2.457 1.407 0.302
H 0.535 0.918 -1.559
H -1.223 0.910 -1.617
H -1.241 -1.045 -0.045
H 0.399 -1.375 -2.598
H -1.099 -2.247 -2.218
H 0.064 -3.405 -0.326
H 1.540 -3.164 -1.278
H 1.797 -0.876 -0.306
H 0.922 -1.518 1.093

**Cc1ccc(/C=C/N(C)CCC(=O)O)cc1**

Bonds of each atom but hydrogen, with their lengths:
C1: C2 1.503, H17 1.089, H18 1.088, H19 1.091
C2: C1 1.503, C3 1.397, C16 1.392
C3: C2 1.397, C4 1.386, H20 1.083
C4: C3 1.386, C5 1.401, H21 1.081
C5: C4 1.401, C6 1.464, C15 1.398
C6: C5 1.464, C7 1.345, H22 1.083
C7: C6 1.345, N8 1.383, H23 1.083
N8: C7 1.383, C9 1.444, C10 1.451
C9: N8 1.444, H24 1.097, H25 1.088, H26 1.088
C10: N8 1.451, C11 1.531, H27 1.090, H28 1.090
C11: C10 1.531, C12 1.506, H29 1.092, H30 1.088
C12: C11 1.506, O13 1.204, O14 1.345
O13: C12 1.204
O14: C12 1.345, H31 0.966
C15: C5 1.398, C16 1.390, H32 1.083
C16: C2 1.392, C15 1.390, H33 1.082

33
Cc1ccc(/C=C/N(C)CCC(=O)O)cc1
C 1.864 1.010 -4.987
C 1.620 0.697 -3.537
C 0.956 1.606 -2.710
C 0.713 1.326 -1.374
C 1.119 0.111 -0.806
C 0.869 -0.252 0.590
C 0.018 0.401 1.402
N -0.203 0.139 2.742
C 0.461 -1.009 3.312
C -1.541 0.407 3.234
C -2.582 -0.637 2.822
C -2.905 -0.544 1.354
O -3.144 0.482 0.772
O -2.916 -1.746 0.750
C 1.793 -0.792 -1.634
C 2.038 -0.504 -2.972
H 2.215 2.033 -5.113
H 2.609 0.340 -5.411
H 0.948 0.904 -5.570
H 0.635 2.557 -3.118
H 0.218 2.070 -0.766
H 1.403 -1.121 0.954
H -0.571 1.229 1.028
H 0.156 -1.954 2.846
H 0.240 -1.055 4.376
H 1.537 -0.905 3.186
H -1.855 1.383 2.864
H -1.499 0.456 4.322
H -3.512 -0.444 3.360
H -2.256 -1.645 3.070
H -3.120 -1.581 -0.180
H 2.126 -1.736 -1.221
H 2.563 -1.226 -3.584

**C=C(C)CC(=O)OCF**

Bonds of each atom but hydrogen, with their lengths:
C1: C2 1.333, H10 1.082, H11 1.082
C2: C1 1.333, C3 1.497, C4 1.501
C3: C2 1.497, H12 1.091, H13 1.087, H14 1.090
C4: C2 1.501, C5 1.507, H15 1.091, H16 1.094
C5: C4 1.507, O6 1.197, O7 1.367
O6: C5 1.197
O7: C5 1.367, C8 1.397
C8: O7 1.397, F9 1.366, H17 1.085, H18 1.085
F9: C8 1.366

18
C=C(C)CC(=O)OCF
C 2.536 -0.460 0.734
C 1.368 -0.789 0.183
C 1.260 -1.598 -1.072
C 0.077 -0.371 0.825
C -0.700 0.632 0.012
O -0.370 1.128 -1.026
O -1.874 0.930 0.645
C -2.713 1.818 -0.033
F -3.461 1.127 -0.944
H 3.471 -0.764 0.283
H 2.587 0.121 1.645
H 0.705 -2.519 -0.887
H 2.244 -1.861 -1.453
H 0.726 -1.041 -1.842
H 0.246 0.070 1.808
H -0.583 -1.229 0.981
H -2.136 2.566 -0.567
H -3.382 2.239 0.710

**CSC(=O)CC(=O)Oc1ccccc1**

Bonds of each atom but hydrogen, with their lengths:
C1: S2 1.798, H15 1.088, H16 1.084, H17 1.086
S2: C1 1.798, C3 1.764
C3: S2 1.764, O4 1.207, C5 1.520
O4: C3 1.207
C5: C3 1.520, C6 1.505, H18 1.088, H19 1.089
C6: C5 1.505, O7 1.197, O8 1.355
O7: C6 1.197
O8: C6 1.355, C9 1.396
C9: O8 1.396, C10 1.383, C14 1.385
C10: C9 1.383, C11 1.391, H20 1.081
C11: C10 1.391, C12 1.391, H21 1.080
C12: C11 1.391, C13 1.391, H22 1.081
C13: C12 1.391, C14 1.390, H23 1.080
C14: C9 1.385, C13 1.390, H24 1.080

24
CSC(=O)CC(=O)Oc1ccccc1
C 0.183 -1.661 4.575
S 0.871 -2.578 3.190
C 0.941 -1.263 2.017
O 0.560 -0.142 2.252
C 1.554 -1.674 0.688
C 1.295 -0.602 -0.336
O 2.101 0.191 -0.729
O 0.002 -0.659 -0.738
C -0.450 0.397 -1.532
C -0.782 0.136 -2.849
C -1.299 1.167 -3.626
C -1.469 2.435 -3.081
C -1.127 2.674 -1.754
C -0.615 1.650 -0.966
H 0.079 -2.369 5.394
H -0.785 -1.255 4.304
H 0.855 -0.856 4.858
H 2.628 -1.786 0.820
H 1.130 -2.625 0.370
H -0.640 -0.858 -3.249
H -1.564 0.979 -4.656
H -1.869 3.234 -3.689
H -1.259 3.658 -1.329
H -0.341 1.809 0.067

**COc1cc(C(C)=O)no1**

Bonds of each atom but hydrogen, with their lengths:
C1: O2 1.427, H11 1.089, H12 1.089, H13 1.083
O2: C1 1.427, C3 1.322
C3: O2 1.322, C4 1.359, O10 1.338
C4: C3 1.359, C5 1.419, H14 1.071
C5: C4 1.419, C6 1.488, N9 1.311
C6: C5 1.488, C7 1.499, O8 1.213
C7: C6 1.499, H15 1.088, H16 1.089, H17 1.085
O8: C6 1.213
N9: C5 1.311, O10 1.395
O10: C3 1.338, N9 1.395

17
COc1cc(C(C)=O)no1
C -1.243 -2.781 1.506
O -1.750 -2.103 0.357
C -1.037 -1.044 0.012
C 0.085 -0.448 0.495
C 0.245 0.645 -0.395
C 1.321 1.673 -0.363
C 1.289 2.744 -1.412
O 2.171 1.607 0.500
N -0.688 0.694 -1.315
O -1.519 -0.396 -1.055
H -1.228 -2.110 2.363
H -0.240 -3.156 1.309
H -1.921 -3.606 1.687
H 0.706 -0.715 1.326
H 1.344 2.294 -2.401
H 0.344 3.282 -1.363
H 2.122 3.421 -1.254